Electron affinities of radicals, calculated (isolated molecules, 298.15 K, ±0.5 kcal/mol)

radical	anion	electron affinity (kcal/mol)
CC[CH]C(=O)SC	CC[CH-]C(=O)SC	44.3
C[CH]C(=O)SCc1ccccc1	C[CH-]C(=O)SCc1ccccc1	48.1
C[CH]C(=O)SCc1ccc(C#N)cc1	C[CH-]C(=O)SCc1ccc(C#N)cc1	55.3